**Bonds broken and formed, calculated (isolated molecules, 298.15 K, bond dissociation enthalpies in kJ/mol, ±3 kJ/mol)**

O=C(CCc1ccccc1)C[N+](=O)[O-] + S -> Sc1ccccc1 + CCC(=O)C[N+](=O)[O-]; broken C-C in O=C(CCc1ccccc1)C[N+](=O)[O-] 432, S-H in S 380; formed C-S in Sc1ccccc1 366, C-H in CCC(=O)C[N+](=O)[O-] 427; ΔH 812 - 793 = 19 kJ/mol